Calculated dissociation curves (gas phase, molecules kept rigid in the shapes that they have in contact, zero with the same shapes far apart, ±0.1 kcal/mol)

C=CC[C@@H](C)Br and fluoromethane, CF, C···C:

{"distance_angstrom": 3.23, "interaction_energy_kcal_per_mol": -1.7}
{"distance_angstrom": 3.43, "interaction_energy_kcal_per_mol": -2.5}
{"distance_angstrom": 3.63, "interaction_energy_kcal_per_mol": -2.7}
{"distance_angstrom": 3.83, "interaction_energy_kcal_per_mol": -2.6}
{"distance_angstrom": 4.03, "interaction_energy_kcal_per_mol": -2.4}
{"distance_angstrom": 4.33, "interaction_energy_kcal_per_mol": -2.0}
{"distance_angstrom": 4.63, "interaction_energy_kcal_per_mol": -1.6}
{"distance_angstrom": 5.13, "interaction_energy_kcal_per_mol": -1.1}
{"distance_angstrom": 5.63, "interaction_energy_kcal_per_mol": -0.8}
{"distance_angstrom": 6.63, "interaction_energy_kcal_per_mol": -0.4}
{"distance_angstrom": 7.63, "interaction_energy_kcal_per_mol": -0.2}
{"distance_angstrom": 9.63, "interaction_energy_kcal_per_mol": -0.1}

N/N=C/[C@@H]1CO1 and hydrogen sulfide, S, C···S:

{"distance_angstrom": 2.98, "interaction_energy_kcal_per_mol": -2.4}
{"distance_angstrom": 3.18, "interaction_energy_kcal_per_mol": -3.9}
{"distance_angstrom": 3.38, "interaction_energy_kcal_per_mol": -4.3}
{"distance_angstrom": 3.58, "interaction_energy_kcal_per_mol": -4.1}
{"distance_angstrom": 3.78, "interaction_energy_kcal_per_mol": -3.6}
{"distance_angstrom": 4.08, "interaction_energy_kcal_per_mol": -2.9}
{"distance_angstrom": 4.38, "interaction_energy_kcal_per_mol": -2.2}
{"distance_angstrom": 4.88, "interaction_energy_kcal_per_mol": -1.4}
{"distance_angstrom": 5.38, "interaction_energy_kcal_per_mol": -0.9}
{"distance_angstrom": 6.38, "interaction_energy_kcal_per_mol": -0.4}
{"distance_angstrom": 7.38, "interaction_energy_kcal_per_mol": -0.2}
{"distance_angstrom": 9.38, "interaction_energy_kcal_per_mol": -0.1}

C1CNC1 and fluoroform, FC(F)F, N···H:

{"distance_angstrom": 1.86, "interaction_energy_kcal_per_mol": -2.5}
{"distance_angstrom": 2.06, "interaction_energy_kcal_per_mol": -4.9}
{"distance_angstrom": 2.26, "interaction_energy_kcal_per_mol": -5.5}
{"distance_angstrom": 2.46, "interaction_energy_kcal_per_mol": -5.2}
{"distance_angstrom": 2.66, "interaction_energy_kcal_per_mol": -4.6}
{"distance_angstrom": 2.96, "interaction_energy_kcal_per_mol": -3.6}
{"distance_angstrom": 3.26, "interaction_energy_kcal_per_mol": -2.7}
{"distance_angstrom": 3.76, "interaction_energy_kcal_per_mol": -1.7}
{"distance_angstrom": 4.26, "interaction_energy_kcal_per_mol": -1.1}
{"distance_angstrom": 5.26, "interaction_energy_kcal_per_mol": -0.5}
{"distance_angstrom": 6.26, "interaction_energy_kcal_per_mol": -0.3}
{"distance_angstrom": 8.26, "interaction_energy_kcal_per_mol": -0.1}

pyridinium, c1cc[nH+]cc1 and furan, c1ccoc1, H···C:

{"distance_angstrom": 1.80, "interaction_energy_kcal_per_mol": -8.5}
{"distance_angstrom": 2.00, "interaction_energy_kcal_per_mol": -12.4}
{"distance_angstrom": 2.20, "interaction_energy_kcal_per_mol": -13.3}
{"distance_angstrom": 2.40, "interaction_energy_kcal_per_mol": -12.7}
{"distance_angstrom": 2.60, "interaction_energy_kcal_per_mol": -11.6}
{"distance_angstrom": 2.90, "interaction_energy_kcal_per_mol": -9.6}
{"distance_angstrom": 3.20, "interaction_energy_kcal_per_mol": -7.8}
{"distance_angstrom": 3.70, "interaction_energy_kcal_per_mol": -5.5}
{"distance_angstrom": 4.20, "interaction_energy_kcal_per_mol": -4.0}
{"distance_angstrom": 5.20, "interaction_energy_kcal_per_mol": -2.2}
{"distance_angstrom": 6.20, "interaction_energy_kcal_per_mol": -1.3}
{"distance_angstrom": 8.20, "interaction_energy_kcal_per_mol": -0.6}